## Conformers (computed, isolated molecules, atoms numbered as in the SMILES, hydrogens last, machine-learned potential, ±0.1 kcal/mol)

### CC(C)(C)[C@H]1CC[C@H]2OCC[C@H]21

conformer	shape	relative energy (kcal/mol)
1	C1-C2-C5-C6 -176°	0.00
2	C1-C2-C5-C6 -49°	7.86

### CC(C)(C)[C@H]1CC[C@@H]2OCC[C@H]12

conformer	shape	relative energy (kcal/mol)
1	C1-C2-C5-C6 62°	0.00
2	C1-C2-C5-C6 -57°	0.55
3	C1-C2-C5-C6 -59°	0.96

### C=C[C@H](C=O)OC(=O)Cc1ccncc1

conformer	shape	relative energy (kcal/mol)
1	C1-C2-C3-C4 -106°; C2-C3-C4-O5 -109°; C2-C3-O6-C7 -170°; C3-O6-C7-O8 3°; O6-C7-C9-C10 -85°	0.00
2	C1-C2-C3-C4 -107°; C2-C3-C4-O5 -110°; C2-C3-O6-C7 -169°; C3-O6-C7-O8 4°; O6-C7-C9-C10 -95°	0.04
3	C1-C2-C3-C4 -105°; C2-C3-C4-O5 -113°; C2-C3-O6-C7 -167°; C3-O6-C7-O8 5°; O6-C7-C9-C10 -63°	0.09
4	C1-C2-C3-C4 -106°; C2-C3-C4-O5 -108°; C2-C3-O6-C7 -170°; C3-O6-C7-O8 3°; O6-C7-C9-C10 -91°	0.11
5	C1-C2-C3-C4 117°; C2-C3-C4-O5 -121°; C2-C3-O6-C7 -167°; C3-O6-C7-O8 7°; O6-C7-C9-C10 38°	0.33

### O[C@H](/C=C/c1ccc(Cl)cc1)c1ccncc1

conformer	shape	relative energy (kcal/mol)
1	H18-O1-C2-C3 -52°; O1-C2-C3-C4 119°; C3-C4-C5-C6 173°; O1-C2-C12-C13 -176°	0.00
2	H18-O1-C2-C3 175°; O1-C2-C3-C4 -1°; C3-C4-C5-C6 -166°; O1-C2-C12-C13 -132°	0.71
3	H18-O1-C2-C3 176°; O1-C2-C3-C4 124°; C3-C4-C5-C6 -14°; O1-C2-C12-C13 -153°	1.00

### CSCC(=O)OC(=O)Cc1ccc(F)cc1

conformer	shape	relative energy (kcal/mol)
1	C1-S2-C3-C4 -55°; S2-C3-C4-O5 131°; C3-C4-O6-C7 -35°; C4-O6-C7-O8 -25°; O6-C7-C9-C10 -52°	0.00
2	C1-S2-C3-C4 -64°; S2-C3-C4-O5 94°; C3-C4-O6-C7 -179°; C4-O6-C7-O8 66°; O6-C7-C9-C10 62°	1.01
3	C1-S2-C3-C4 59°; S2-C3-C4-O5 -128°; C3-C4-O6-C7 38°; C4-O6-C7-O8 23°; O6-C7-C9-C10 -74°	1.86
4	C1-S2-C3-C4 -79°; S2-C3-C4-O5 -90°; C3-C4-O6-C7 71°; C4-O6-C7-O8 3°; O6-C7-C9-C10 78°	1.99
5	C1-S2-C3-C4 -79°; S2-C3-C4-O5 -99°; C3-C4-O6-C7 169°; C4-O6-C7-O8 140°; O6-C7-C9-C10 -42°	2.16

### O=C(c1nnon1)[C@H]1[C@H](O)C[C@H]1Cl

conformer	shape	relative energy (kcal/mol)
1	O1-C2-C3-N4 -7°; O1-C2-C8-C9 15°; C8-C9-O10-H16 90°	0.00
2	O1-C2-C3-N4 3°; O1-C2-C8-C9 -148°; C8-C9-O10-H16 79°; hydrogen bond O10-H···N7 2.29 Å	1.48
3	O1-C2-C3-N4 -8°; O1-C2-C8-C9 -9°; C8-C9-O10-H16 -174°	1.84
4	O1-C2-C3-N4 -3°; O1-C2-C8-C9 7°; C8-C9-O10-H16 -59°	2.00